# Deprotonation enthalpies (computed, gas phase, 298.15 K, from a machine-learned potential, ±0.03 eV)

## CC(=O)Nc1cccc(C(=O)OCO)c1

{"ion_formed": "CC(=O)[N-]c1cccc(C(=O)OCO)c1", "atom": "N", "deprotonation_enthalpy_ev": 14.839}
{"ion_formed": "[CH2-]C(=O)Nc1cccc(C(=O)OCO)c1", "atom": "C", "deprotonation_enthalpy_ev": 15.701}

## CC=NOC(C)=O

{"ion_formed": "[CH2-]C(=O)ON=CC", "atom": "C", "deprotonation_enthalpy_ev": 15.990}

## C=CC(NC=CC1CCC1)[Si](C)(C)C

{"ion_formed": "C=CC([N-]C=CC1CCC1)[Si](C)(C)C", "atom": "N", "deprotonation_enthalpy_ev": 15.719}

## COCCSSCCCO

{"ion_formed": "COCCSSCCC[O-]", "atom": "O", "deprotonation_enthalpy_ev": 15.702}

## O=C(O)COc1cccc(S)c1

{"ion_formed": "O=C(O)COc1cccc([S-])c1", "atom": "S", "deprotonation_enthalpy_ev": 14.349}
{"ion_formed": "O=C([O-])COc1cccc(S)c1", "atom": "O", "deprotonation_enthalpy_ev": 14.419}
{"ion_formed": "O=C(O)[CH-]Oc1cccc(S)c1", "atom": "C", "deprotonation_enthalpy_ev": 15.492}

## ON=Cc1nc[nH]n1

{"ion_formed": "ON=Cc1nc[n-]n1", "atom": "N", "deprotonation_enthalpy_ev": 14.119}
{"ion_formed": "[O-]N=Cc1nc[nH]n1", "atom": "O", "deprotonation_enthalpy_ev": 15.473}

## NC(=O)CNC(=O)C(CC(=O)O)C1CC1

{"ion_formed": "NC(=O)CNC(=O)C(CC(=O)[O-])C1CC1", "atom": "O", "deprotonation_enthalpy_ev": 14.052}
{"ion_formed": "NC(=O)C[N-]C(=O)C(CC(=O)O)C1CC1", "atom": "N", "deprotonation_enthalpy_ev": 14.307}
{"ion_formed": "[NH-]C(=O)CNC(=O)C(CC(=O)O)C1CC1", "atom": "N", "deprotonation_enthalpy_ev": 14.767}
{"ion_formed": "NC(=O)CNC(=O)[C-](CC(=O)O)C1CC1", "atom": "C", "deprotonation_enthalpy_ev": 14.934}
{"ion_formed": "NC(=O)CNC(=O)C([CH-]C(=O)O)C1CC1", "atom": "C", "deprotonation_enthalpy_ev": 14.995}
{"ion_formed": "NC(=O)[CH-]NC(=O)C(CC(=O)O)C1CC1", "atom": "C", "deprotonation_enthalpy_ev": 15.446}

## O=C(CCc1ccccc1)NCC1CC1

{"ion_formed": "O=C(CCc1ccccc1)[N-]CC1CC1", "atom": "N", "deprotonation_enthalpy_ev": 15.478}
{"ion_formed": "O=C([CH-]Cc1ccccc1)NCC1CC1", "atom": "C", "deprotonation_enthalpy_ev": 16.101}

## FC(F)(F)Oc1ccc2n[nH]nc2c1

{"ion_formed": "FC(F)(F)Oc1ccc2n[n-]nc2c1", "atom": "N", "deprotonation_enthalpy_ev": 14.280}